Effects of one substituent (computed, isolated molecules, 298.15 K, from a machine-learned potential, ±0.5 kcal/mol)

**Bond dissociation enthalpy**

| substituent | molecule | product | bond dissociation enthalpy (kcal/mol) |
| --- | --- | --- | --- |
| 2-thienyl | COP(=O)(Cc1cccs1)OC | COP(=O)([CH]c1cccs1)OC + [H] | 85.3 |
| 2-furyl | COP(=O)(Cc1ccco1)OC | COP(=O)([CH]c1ccco1)OC + [H] | 85.3 |
| 4-pyridyl | COP(=O)(Cc1ccncc1)OC | COP(=O)([CH]c1ccncc1)OC + [H] | 91.3 |
| ethyl | CCCP(=O)(OC)OC | CC[CH]P(=O)(OC)OC + [H] | 99.2 |
| propargyl | C#CCCP(=O)(OC)OC | C#CC[CH]P(=O)(OC)OC + [H] | 100.0 |

| substituent | molecule | product | bond dissociation enthalpy (kcal/mol) |
| --- | --- | --- | --- |
| benzyl | CC(=O)CN(C)C(=O)CCc1ccccc1 | CC(=O)C[N]C(=O)CCc1ccccc1 + [CH3] | 88.6 |
| dimethylphosphino | CC(=O)CN(C)C(=O)CP(C)C | CC(=O)C[N]C(=O)CP(C)C + [CH3] | 89.7 |
| formyl | CC(=O)CN(C)C(=O)CC=O | CC(=O)C[N]C(=O)CC=O + [CH3] | 89.7 |
| fluoro | CC(=O)CN(C)C(=O)CF | CC(=O)C[N]C(=O)CF + [CH3] | 91.0 |
| 4-pyridyl | CC(=O)CN(C)C(=O)Cc1ccncc1 | CC(=O)C[N]C(=O)Cc1ccncc1 + [CH3] | 91.1 |

**Proton affinity**

| substituent | molecule | product | proton affinity (kcal/mol) |
| --- | --- | --- | --- |
| hydroxy | CS(=O)(=O)c1nc(O)cs1 | CS(=O)(=O)c1[nH+]c(O)cs1 | 206.1 |
| acetoxy | CC(=O)Oc1csc(S(C)(=O)=O)n1 | CC(=O)Oc1csc(S(C)(=O)=O)[nH+]1 | 210.5 |
| methoxy | COc1csc(S(C)(=O)=O)n1 | COc1csc(S(C)(=O)=O)[nH+]1 | 211.2 |
| methyl | Cc1csc(S(C)(=O)=O)n1 | Cc1csc(S(C)(=O)=O)[nH+]1 | 212.7 |
| tert-butyl | CC(C)(C)c1csc(S(C)(=O)=O)n1 | CC(C)(C)c1csc(S(C)(=O)=O)[nH+]1 | 215.3 |